Computed effects of one substituent (isolated molecules, 298.15 K, from a machine-learned potential, ±0.5 kcal/mol):

Bond dissociation enthalpy:

| substituent | molecule | product | bond dissociation enthalpy (kcal/mol) |
| --- | --- | --- | --- |
| dimethylphosphino | CSCOC(=O)OCP(C)C | CSCO[C]=O + CP(C)C[O] | 93.6 |
| phenoxy | CSCOC(=O)OCOc1ccccc1 | CSCO[C]=O + [O]COc1ccccc1 | 98.9 |
| fluoromethyl | CSCOC(=O)OCCF | CSCO[C]=O + [O]CCF | 101.5 |
| H | COC(=O)OCSC | C[O] + CSCO[C]=O | 101.6 |
| chloromethyl | CSCOC(=O)OCCCl | CSCO[C]=O + [O]CCCl | 102.1 |
| 2-furyl | CSCOC(=O)OCc1ccco1 | CSCO[C]=O + [O]Cc1ccco1 | 102.3 |
| vinyl | C=CCOC(=O)OCSC | C=CC[O] + CSCO[C]=O | 102.5 |
| 2-thienyl | CSCOC(=O)OCc1cccs1 | CSCO[C]=O + [O]Cc1cccs1 | 103.6 |

| substituent | molecule | product | bond dissociation enthalpy (kcal/mol) |
| --- | --- | --- | --- |
| vinyl | C=CCSCN(C)C | [CH2]C=C + CN(C)C[S] | 59.7 |
| cyano | CN(C)CSCC#N | CN(C)C[S] + [CH2]C#N | 65.1 |
| mercapto | CN(C)CSCS | CN(C)C[S] + [CH2]S | 66.7 |
| cyclopropyl | CN(C)CSCC1CC1 | CN(C)C[S] + [CH2]C1CC1 | 70.8 |
| chloro | CN(C)CSCCl | CN(C)C[S] + [CH2]Cl | 71.2 |
| methyl | CCSCN(C)C | [CH2]C + CN(C)C[S] | 71.8 |
| aminomethyl | CN(C)CSCCN | CN(C)C[S] + [CH2]CN | 74.3 |
| trifluoromethyl | CN(C)CSCC(F)(F)F | CN(C)C[S] + [CH2]C(F)(F)F | 74.6 |

Proton affinity:

| substituent | molecule | product | proton affinity (kcal/mol) |
| --- | --- | --- | --- |
| methylsulfonyl | CN(C)C1CCN(S(C)(=O)=O)C(=O)C1 | CN(C)C1CCN(S(C)(=O)=O)C(=[OH+])C1 | 216.4 |
| hydroxymethyl | CN(C)C1CCN(CO)C(=O)C1 | CN(C)C1CCN(CO)C(=[OH+])C1 | 218.0 |
| carbamoyl | CN(C)C1CCN(C(N)=O)C(=O)C1 | CN(C)C1CCN(C(N)=O)C(=[OH+])C1 | 219.2 |
| acetyl | CC(=O)N1CCC(N(C)C)CC1=O | CC(=O)N1CCC(N(C)C)CC1=[OH+] | 219.7 |
| methylthio | CSN1CCC(N(C)C)CC1=O | CSN1CCC(N(C)C)CC1=[OH+] | 222.3 |
| cyclopropyl | CN(C)C1CCN(C2CC2)C(=O)C1 | CN(C)C1CCN(C2CC2)C(=[OH+])C1 | 224.8 |
| isopropyl | CC(C)N1CCC(N(C)C)CC1=O | CC(C)N1CCC(N(C)C)CC1=[OH+] | 225.5 |
| benzyl | CN(C)C1CCN(Cc2ccccc2)C(=O)C1 | CN(C)C1CCN(Cc2ccccc2)C(=[OH+])C1 | 225.9 |